**Computed reaction enthalpies from bond strengths (gas phase, 298.15 K, bond dissociation enthalpies in kJ/mol, ±2 kJ/mol)**

C=CCC#CCCN + hydrogen sulfide, S → C=CS + CC#CCCN; broken C-C in C=CCC#CCCN 372.7, S-H in hydrogen sulfide, S 380.5; formed C-S in C=CS 360.7, C-H in CC#CCCN 380.0; ΔH 753.2 - 740.7 = 12.5 kJ/mol